Computed proton affinities (isolated molecules, 298.15 K, machine-learned potential, ±0.02 eV):

**COC(O)(O)CC(C)=O**

ion formed	atom	proton affinity (eV)
COC(O)(O)CC(C)=[OH+]	O	8.892

**COC(O)(O)CC=O**

ion formed	atom	proton affinity (eV)
C[OH+]C(O)(O)CC=O	O	8.616
COC(O)(O)CC=[OH+]	O	8.547